Calculated conformers (gas phase, atoms numbered as in the SMILES, hydrogens last, ±0.1 kcal/mol):

**C[S@@](=O)C(=O)C(=O)C1CC1**

conformer,shape,relative energy (kcal/mol)
1,C1-S2-C4-O5 -112°; S2-C4-C6-O7 -2°; C4-C6-C8-C9 148°,0.00
2,C1-S2-C4-O5 20°; S2-C4-C6-O7 -40°; C4-C6-C8-C9 -139°,1.40
3,C1-S2-C4-O5 19°; S2-C4-C6-O7 -38°; C4-C6-C8-C9 -145°,1.40
4,C1-S2-C4-O5 89°; S2-C4-C6-O7 72°; C4-C6-C8-C9 134°,1.71
5,C1-S2-C4-O5 28°; S2-C4-C6-O7 -64°; C4-C6-C8-C9 22°,2.13

**CP(C)c1ccnc(-c2ccccc2)n1**

conformer,shape,relative energy (kcal/mol)
1,C1-P2-C4-C5 135°; N7-C8-C9-C10 2°,0.00
2,C1-P2-C4-C5 167°; N7-C8-C9-C10 -1°,0.19
3,C1-P2-C4-C5 131°; N7-C8-C9-C10 0°,0.32
4,C1-P2-C4-C5 51°; N7-C8-C9-C10 180°,3.10

**CCS(=O)(=O)c1cnc(S(=O)(=O)CC#N)nc1**

conformer,shape,relative energy (kcal/mol)
1,C1-C2-S3-O4 177°; C2-S3-C6-C7 85°; N8-C9-S10-O11 95°; C9-S10-C13-C14 56°,0.00
2,C1-C2-S3-O4 -179°; C2-S3-C6-C7 -87°; N8-C9-S10-O11 -87°; C9-S10-C13-C14 58°,0.08
3,C1-C2-S3-O4 -66°; C2-S3-C6-C7 90°; N8-C9-S10-O11 -142°; C9-S10-C13-C14 -58°,0.43
4,C1-C2-S3-O4 -48°; C2-S3-C6-C7 85°; N8-C9-S10-O11 41°; C9-S10-C13-C14 -60°,0.73
5,C1-C2-S3-O4 -179°; C2-S3-C6-C7 93°; N8-C9-S10-O11 38°; C9-S10-C13-C14 -59°,0.76

**O=C(O)O/N=C/[C@@H]1CC[C@@]2(SCc3ccccc3)CCCC[C@@H]12**

conformer,shape,relative energy (kcal/mol)
1,O1-C2-O3-H24 -179°; O1-C2-O4-N5 -179°; C2-O4-N5-C6 176°; N5-C6-C7-C8 119°; C9-C10-S11-C12 -82°; C9 on C10 equatorial; S11 on C10 axial; C7 on C23 axial; hydrogen bond O3-H···N5 1.83 Å,0.00
2,O1-C2-O3-H24 0°; O1-C2-O4-N5 -2°; C2-O4-N5-C6 176°; N5-C6-C7-C8 -127°; C9-C10-S11-C12 78°; C9 on C10 equatorial; S11 on C10 axial; C7 on C23 axial,0.60
3,O1-C2-O3-H24 180°; O1-C2-O4-N5 179°; C2-O4-N5-C6 169°; N5-C6-C7-C8 96°; C9-C10-S11-C12 67°; hydrogen bond O3-H···N5 1.90 Å,0.74
4,O1-C2-O3-H24 0°; O1-C2-O4-N5 2°; C2-O4-N5-C6 -177°; N5-C6-C7-C8 123°; C9-C10-S11-C12 79°; C9 on C10 equatorial; S11 on C10 axial; C7 on C23 axial,1.79
5,O1-C2-O3-H24 0°; O1-C2-O4-N5 1°; C2-O4-N5-C6 -177°; N5-C6-C7-C8 122°; C9-C10-S11-C12 49°; C9 on C10 equatorial; S11 on C10 axial; C7 on C23 axial,2.26

**O=C(O)O/N=C\[C@@H]1CC[C@@]2(SCc3ccccc3)CCCC[C@@H]12**

conformer,shape,relative energy (kcal/mol)
1,O1-C2-O3-H24 180°; O1-C2-O4-N5 180°; C2-O4-N5-C6 -178°; N5-C6-C7-C8 -78°; C9-C10-S11-C12 48°; C9 on C10 equatorial; S11 on C10 axial; C7 on C23 axial; hydrogen bond O3-H···N5 1.85 Å,0.00
2,O1-C2-O3-H24 0°; O1-C2-O4-N5 0°; C2-O4-N5-C6 -179°; N5-C6-C7-C8 -142°; C9-C10-S11-C12 78°; C9 on C10 equatorial; S11 on C10 axial; C7 on C23 axial,1.51
3,O1-C2-O3-H24 0°; O1-C2-O4-N5 -1°; C2-O4-N5-C6 179°; N5-C6-C7-C8 -144°; C9-C10-S11-C12 -77°; C9 on C10 equatorial; S11 on C10 axial; C7 on C23 axial,1.82
4,O1-C2-O3-H24 0°; O1-C2-O4-N5 180°; C2-O4-N5-C6 179°; N5-C6-C7-C8 -143°; C9-C10-S11-C12 50°; C9 on C10 equatorial; S11 on C10 axial; C7 on C23 axial,2.93
5,O1-C2-O3-H24 -1°; O1-C2-O4-N5 -2°; C2-O4-N5-C6 178°; N5-C6-C7-C8 53°; C9-C10-S11-C12 47°; C9 on C10 equatorial; S11 on C10 axial; C7 on C23 axial,3.40

**CC(=O)N[C@@H]1CNCN[C@H]1C**

conformer,shape,relative energy (kcal/mol)
1,C1-C2-N4-C5 -178°; C2-N4-C5-C6 -135°; N4 on C5 equatorial; C11 on C10 equatorial,0.00
2,C1-C2-N4-C5 177°; C2-N4-C5-C6 -80°; N4 on C5 axial; C11 on C10 axial,0.81
3,C1-C2-N4-C5 176°; C2-N4-C5-C6 -81°; N4 on C5 equatorial; C11 on C10 equatorial,0.85
4,C1-C2-N4-C5 178°; C2-N4-C5-C6 65°; N4 on C5 equatorial; C11 on C10 equatorial,1.82
5,C1-C2-N4-C5 6°; C2-N4-C5-C6 -126°; N4 on C5 equatorial; C11 on C10 equatorial,2.75